**Bonds broken and formed, computed (gas phase, 298.15 K, bond dissociation enthalpies in kJ/mol, ±2 kJ/mol)**

Nc1c[nH]c(-c2ccccc2)n1 + N (ammonia) → NN (hydrazine) + c1ccc(-c2ncc[nH]2)cc1; broken N-C in Nc1c[nH]c(-c2ccccc2)n1 453.9, N-H in N (ammonia) 448.6; formed N-N in NN (hydrazine) 273.5, C-H in c1ccc(-c2ncc[nH]2)cc1 491.5; ΔH 902.5 - 765.0 = 137.5 kJ/mol

CS(=O)(=O)CC#CC[N+](=O)[O-] + Cl (hydrogen chloride) → CS(=O)(=O)CCl + C#CC[N+](=O)[O-]; broken C-C in CS(=O)(=O)CC#CC[N+](=O)[O-] 538.3, Cl-H in Cl (hydrogen chloride) 431.1; formed C-Cl in CS(=O)(=O)CCl 344.8, C-H in C#CC[N+](=O)[O-] 562.5; ΔH 969.4 - 907.3 = 62.1 kJ/mol